**Bond lengths and angles of CC[C@@H]1CCC(=O)[C@H](CN)C1, computed (isolated molecules, atoms numbered as in the SMILES, hydrogens last)**

| bond | length (Å) |
| --- | --- |
| C1-C2 | 1.523 |
| C2-C3 | 1.526 |
| C3-C4 | 1.526 |
| C4-C5 | 1.530 |
| C5-C6 | 1.508 |
| C6=O7 | 1.214 |
| C6-C8 | 1.517 |
| C8-C9 | 1.522 |
| C9-N10 | 1.461 |
| C8-C11 | 1.533 |
| C11-C3 | 1.526 |
| C1-H12 | 1.091 |
| C1-H13 | 1.089 |
| C1-H14 | 1.089 |
| C2-H15 | 1.094 |
| C2-H16 | 1.093 |
| C3-H17 | 1.098 |
| C4-H18 | 1.095 |
| C4-H19 | 1.090 |
| C5-H20 | 1.088 |
| C5-H21 | 1.094 |
| C8-H22 | 1.098 |
| C9-H23 | 1.095 |
| C9-H24 | 1.091 |
| N10-H25 | 1.012 |
| N10-H26 | 1.010 |
| C11-H27 | 1.092 |
| C11-H28 | 1.093 |

| angle | value (degrees) |
| --- | --- |
| C1-C2-C3 | 114.3 |
| C2-C3-C4 | 112.3 |
| C2-C3-C11 | 110.3 |
| C4-C3-C11 | 109.7 |
| C3-C4-C5 | 111.7 |
| C4-C5-C6 | 111.2 |
| C5-C6-O7 | 122.2 |
| C5-C6-C8 | 115.2 |
| O7-C6-C8 | 122.6 |
| C6-C8-C9 | 112.0 |
| C6-C8-C11 | 110.0 |
| C9-C8-C11 | 113.0 |
| C8-C9-N10 | 111.0 |
| C8-C11-C3 | 113.3 |